**Electron affinities of radicals (calculated, gas phase, 298.15 K, ±0.5 kcal/mol)**

radical	anion	electron affinity (kcal/mol)
[O]Cc1cncnn1	[O-]Cc1cncnn1	61.4
[O]Cc1cnncn1	[O-]Cc1cnncn1	63.0
[O]Cc1conn1	[O-]Cc1conn1	58.4
OCC1=N[N]N=C1S	OCc1n[n-]nc1S	80.2
OCc1n[nH]nc1[S]	OCc1n[nH]nc1[S-]	66.3
[O]Cc1nc(F)ns1	[O-]Cc1nc(F)ns1	71.1
[O]Cc1nc[nH]n1	[O-]Cc1nc[nH]n1	43.8
OCC1=N[N]C=N1	OCc1nc[n-]n1	83.0
[O]Cc1ncc(Cl)s1	[O-]Cc1ncc(Cl)s1	63.3
[O]Cc1nccnn1	[O-]Cc1nccnn1	53.2
[O]Cc1ncno1	[O-]Cc1ncno1	59.5
[O]Cc1ncon1	[O-]Cc1ncon1	53.9
[O]Cc1nncnc1F	[O-]Cc1nncnc1F	61.7
[O]Cc1nncs1	[O-]Cc1nncs1	63.1